## Enthalpies of isomers (computed, isolated molecules, 298.15 K)

### C8H15Br (±0.4 kcal/mol)

isomer	ΔH relative to the lowest isomer listed (kcal/mol)
C=C(C)[C@H](Br)CCCC	19.7
CC[C@H]1CCC[C@@H](Br)C1	1.3
CCC1(Br)CCCCC1	0.0

### C6H9ClO3 (±0.2 kcal/mol)

isomer	ΔH relative to the lowest isomer listed (kcal/mol)
COC(=O)C[C@H](Cl)[C@@H]1CO1	0.8
COC(=O)C[C@H](Cl)[C@H]1CO1	0.0

### C5H9FO3S (±0.2 kcal/mol)

isomer	ΔH relative to the lowest isomer listed (kcal/mol)
C[S@](=O)CC(=O)C[C@H](O)F	0.8
C[S@](=O)CC(=O)C[C@@H](O)F	0.0

### C6H12N2O (±0.19 kcal/mol)

isomer	ΔH relative to the lowest isomer listed (kcal/mol)
C1NC[C@H]2OCC[C@@H]2N1	4.1
C1NC[C@H]2OCC[C@H]2N1	0.0

### C5H9BrClN (±0.18 kcal/mol)

isomer	ΔH relative to the lowest isomer listed (kcal/mol)
CN(/C=C\Br)CCCl	2.2
CN(/C=C/Br)CCCl	0.0

### C4H7NO3 (±0.18 kcal/mol)

isomer	ΔH relative to the lowest isomer listed (kcal/mol)
CC(=O)O[N@]1C[C@@H]1O	1.3
CC(=O)O[N@]1C[C@H]1O	0.0